Calculated enthalpies of isomers (isolated molecules, 298.15 K):

**C8H5NO2S (±2 kJ/mol)**

| isomer | relative enthalpy (kJ/mol) |
| --- | --- |
| N#COC(=O)c1ccccc1S | 0.0 |
| N#CCC(=O)C(=O)c1cccs1 | 8.3 |
| N#CC(=O)CC(=O)c1cccs1 | 24.1 |
| O=Cc1cc(-c2cccs2)no1 | 111.7 |

**C10H18O2 (±2 kJ/mol)**

| isomer | relative enthalpy (kJ/mol) |
| --- | --- |
| CC(C)(C)[C@H]1CC[C@@H](C(=O)O)C1 | 0.0 |
| CCCC(=O)C(=O)CC(C)(C)C | 86.1 |
| C=CCCOC(=O)CC(C)(C)C | 97.9 |
| CC[C@H](O)CC(=O)CC1CCC1 | 155.1 |

**C7H13NO (±0.8 kJ/mol)**

| isomer | relative enthalpy (kJ/mol) |
| --- | --- |
| CN(/C=C/C1CC1)CO | 0.0 |
| CN(/C=C\C1CC1)CO | 10.4 |